Calculated positions (Å), relaxed positions (Å), forces (eV/Å, ±0.009) and work on the way back, half of force times distance (eV), distorted molecules. Atoms in the order of the SMILES, hydrogens last

## CP(C)CSCB(O)O

atom	x (Å)	y (Å)	z (Å)	x0 (Å)	y0 (Å)	z0 (Å)	Fx (eV/Å)	Fy (eV/Å)	Fz (eV/Å)	work (eV)
C1	0.432	1.191	-3.084	0.398	1.126	-2.888	-2.332	-0.160	4.236	0.460
P2	0.374	-0.107	-1.521	0.400	0.004	-1.432	1.447	3.416	0.853	0.246
C3	-0.745	-1.288	-2.064	-0.707	-1.314	-2.063	9.758	-8.749	4.074	0.301
C4	-0.741	0.971	-0.382	-0.821	0.917	-0.390	-1.004	-0.480	-0.569	0.055
S5	-1.273	0.302	1.250	-1.145	0.086	1.181	-1.030	-0.701	-2.548	0.098
C6	0.264	0.302	1.863	0.428	0.340	2.029	6.857	2.642	5.867	1.099
B7	0.764	-0.889	3.118	0.645	-0.747	3.167	7.886	20.764	1.329	1.038
O8	1.570	-0.641	4.253	1.418	-0.503	4.261	0.234	4.991	-1.106	0.322
O9	0.265	-1.870	3.035	0.111	-1.990	3.081	-11.598	-21.469	-4.819	2.070
H10	-0.700	1.410	-3.361	-0.612	1.340	-3.238	2.690	-0.397	0.160	0.142
H11	1.023	0.501	-3.654	0.959	0.662	-3.700	0.383	0.749	-1.069	0.073
H12	0.908	2.015	-2.411	0.893	2.061	-2.631	-0.479	-1.107	-2.236	0.224
H13	-0.065	-2.098	-2.732	-0.167	-1.929	-2.782	-1.831	2.377	1.073	0.267
H14	-1.456	-0.966	-2.508	-1.596	-0.901	-2.542	-9.255	3.386	-5.414	0.850
H15	-0.880	-2.023	-1.219	-1.010	-1.952	-1.233	-0.760	1.048	-0.634	0.091
H16	-0.292	1.987	-0.251	-0.459	1.927	-0.191	-0.511	-0.800	-0.076	0.064
H17	-1.735	0.978	-0.849	-1.784	0.998	-0.900	0.294	0.748	-0.514	0.013
H18	1.277	0.216	1.304	1.227	0.208	1.293	-2.194	0.122	-0.384	0.056
H19	0.421	1.452	2.398	0.484	1.364	2.404	-0.062	-2.865	-1.216	0.120
H20	1.702	0.444	4.279	1.761	0.388	4.286	-0.349	-4.404	-0.009	0.113
H21	-0.320	-2.099	2.184	-0.423	-2.088	2.288	1.859	0.891	3.001	0.065

Sum of the work: 7.770 eV. Energy above the relaxed shape: 7.140 eV

## COCC(=S)c1ccncc1

atom	x (Å)	y (Å)	z (Å)	x0 (Å)	y0 (Å)	z0 (Å)	Fx (eV/Å)	Fy (eV/Å)	Fz (eV/Å)	work (eV)
C1	-1.041	-0.544	-2.418	-0.995	-0.476	-2.429	6.993	2.105	-1.614	0.241
O2	-0.761	-1.419	-1.448	-0.776	-1.440	-1.418	0.396	-3.470	1.812	0.061
C3	0.608	-1.676	-1.170	0.591	-1.612	-1.141	-1.160	0.793	3.361	0.084
C4	1.192	-0.386	-0.495	1.249	-0.399	-0.505	2.846	-1.197	-1.800	0.098
S5	2.708	0.079	-1.072	2.710	0.091	-1.026	-1.576	-0.203	0.640	0.012
C6	0.551	0.233	0.634	0.535	0.257	0.613	-1.592	-2.214	-0.243	-0.011
C7	-0.439	-0.417	1.328	-0.468	-0.406	1.323	-3.046	-2.307	0.131	0.031
C8	-1.095	0.246	2.398	-1.079	0.243	2.388	-0.987	-1.943	-0.068	-0.005
N9	-0.796	1.427	2.783	-0.783	1.486	2.773	1.741	3.975	-0.460	0.131
C10	0.182	2.163	2.033	0.167	2.120	2.079	-2.171	-3.047	2.082	0.130
C11	0.806	1.491	1.022	0.850	1.557	1.011	4.806	5.186	-1.090	0.283
H12	-1.978	-0.479	-2.570	-2.064	-0.452	-2.616	-6.854	0.194	-0.737	0.314
H13	-0.584	-0.748	-3.443	-0.470	-0.749	-3.348	-0.103	-0.026	1.203	0.051
H14	-0.686	0.441	-2.079	-0.664	0.517	-2.114	-0.033	0.228	-0.564	0.018
H15	0.636	-2.536	-0.311	0.664	-2.450	-0.444	0.015	1.793	-2.437	0.239
H16	1.193	-1.842	-2.049	1.151	-1.865	-2.044	0.291	-0.601	-0.453	0.000
H17	-0.971	-1.399	1.010	-0.779	-1.405	1.058	1.589	1.657	0.420	0.158
H18	-1.963	-0.183	2.987	-1.850	-0.261	2.957	1.256	-0.079	-0.989	0.089
H19	0.369	3.115	2.493	0.393	3.129	2.397	0.369	0.310	-0.561	0.034
H20	1.778	2.010	0.465	1.616	2.113	0.491	-2.777	-1.152	1.368	0.183

Sum of the work: 2.141 eV. Energy above the relaxed shape: 2.139 eV